**Geometry of C[Si](C)(CC(F)(F)F)NC[C@]1(CO)S[C@H](OC(F)(F)F)O[C@]1(O)F, C10H16F7NO4SSi (calculated, isolated molecules, Å, at the energy minimum)**

40
C[Si](C)(CC(F)(F)F)NC[C@]1(CO)S[C@H](OC(F)(F)F)O[C@]1(O)F C10H16F7NO4SSi
H -0.1884 -2.4995 -2.3211
H -3.4272 -0.6799 2.4256
O -1.9183 -1.5537 -1.9217
H -0.5277 -0.8842 4.5114
S 2.0327 -0.8072 -2.1381
C -0.5827 -1.4861 -2.3727
H -1.7057 -1.1857 0.2696
H -2.9914 0.5047 3.6509
H -0.5282 -1.1561 -3.4139
F 4.2737 3.3283 -2.5616
H 2.2489 0.6196 -4.0947
H -0.4611 2.3055 1.7721
C 0.3074 -0.9433 -0.0270
N -0.9430 -0.6313 0.6276
H -2.2822 -0.6669 -1.9977
H -0.0762 1.8771 3.4442
C 1.9990 0.7565 -3.0471
F 0.5482 1.6760 -0.7957
O -1.2772 1.1524 -1.9634
C 3.4789 2.5569 -3.2728
O 2.9455 1.6321 -2.4458
F -0.3231 -3.2451 2.2753
H 1.1119 -0.3873 0.4536
H 0.7975 -1.2285 3.4136
C -0.0556 1.5224 2.4123
F -0.2474 -3.4185 4.4176
H 0.9892 1.3790 2.1336
F 2.5543 3.3152 -3.8611
C -2.8463 0.2241 2.6069
O 0.7071 1.2648 -2.9837
H -3.2491 1.0231 1.9838
C -0.7284 -2.6625 3.4170
C -0.2902 -1.2363 3.5056
H 0.5634 -2.0068 0.0509
Si -1.0470 -0.0406 2.2332
C 0.3268 -0.5857 -1.5206
F 4.1957 1.9944 -4.2517
H -1.3694 2.0610 -2.2703
C 0.0527 0.8967 -1.8037
F -2.0670 -2.7849 3.4599

Rotational constants (GHz): 0.395, 0.093, 0.092